# Calculated electron affinities of radicals (gas phase, 298.15 K, machine-learned potential, ±0.02 eV)

{"radical": "CO[C](C#N)CN(C)C", "anion": "CO[C-](C#N)CN(C)C", "electron_affinity_ev": 1.276}